# Bond dissociation enthalpies of C=CC=COC(C=C)[Si](C)(C)C, calculated (isolated molecules, 298.15 K, machine-learned potential, ±2 kJ/mol)

bond,radicals formed,bond dissociation enthalpy (kJ/mol)
C-C,vinyl radical ([CH]=C) + [CH]=COC(C=C)[Si](C)(C)C,491
C-H,[CH]=CC(OC=CC=C)[Si](C)(C)C + hydrogen atom ([H]),468
C-H,[CH]=CC=COC(C=C)[Si](C)(C)C + hydrogen atom ([H]),467
C-H,C=CC=[C]OC(C=C)[Si](C)(C)C + hydrogen atom ([H]),457
C-H,C=[C]C(OC=CC=C)[Si](C)(C)C + hydrogen atom ([H]),451
C-H,C=C[C]=COC(C=C)[Si](C)(C)C + hydrogen atom ([H]),435
C-H,C=[C]C=COC(C=C)[Si](C)(C)C + hydrogen atom ([H]),428
C-H,[CH2][Si](C)(C)C(C=C)OC=CC=C + hydrogen atom ([H]),423
C-C,C=CC=CO[CH][Si](C)(C)C + vinyl radical ([CH]=C),392
C-Si,C=CC=COC(C=C)[Si](C)C + methyl radical ([CH3]),391
C-O,[CH]=CC=C + C=CC([O])[Si](C)(C)C,375
C-H,C=CC=CO[C](C=C)[Si](C)(C)C + hydrogen atom ([H]),342
C-Si,C=C[CH]OC=CC=C + C[Si](C)C,298
C-O,C=CC=C[O] + C=C[CH][Si](C)(C)C,161